## Vibrations, calculated (isolated molecules, harmonic)

### C=C(C)CC(=N)CN, C6H12N2

Harmonic vibrations (cm^-1): 41, 64, 100, 159, 183, 226, 290, 362, 395, 418, 457, 532, 639, 734, 787, 818, 861, 908, 915, 967, 995, 1032, 1045, 1069, 1084, 1128, 1182, 1209, 1297, 1326, 1331, 1374, 1419, 1441, 1452, 1473, 1487, 1488, 1500, 1661, 1700, 1716, 2993, 3031, 3040, 3070, 3092, 3101, 3130, 3140, 3229, 3408, 3522, 3611
Zero-point energy: 111.0 kcal/mol
Entropy at 298.15 K (vibrations below 60 cm^-1 counted as 60): 401.4 J/(mol K)
Rotational constants (GHz): 3.272, 1.238, 1.101

### O[C@@H](c1ccc2nccc(C(F)F)c2c1)c1nnon1, C12H8F2N4O2

Harmonic vibrations (cm^-1): 14, 40, 50, 60, 88, 109, 137, 180, 195, 200, 256, 279, 295, 320, 338, 385, 430, 455, 492, 523, 548, 552, 580, 596, 650, 665, 679, 691, 760, 770, 794, 803, 814, 854, 870, 906, 922, 947, 954, 989, 993, 1033, 1046, 1064, 1080, 1102, 1106, 1151, 1160, 1211, 1218, 1238, 1271, 1290, 1329, 1339, 1356, 1389, 1393, 1396, 1410, 1426, 1460, 1476, 1503, 1551, 1606, 1619, 1652, 1670, 3043, 3093, 3172, 3179, 3204, 3213, 3224, 3825
Zero-point energy: 122.5 kcal/mol
Entropy at 298.15 K (vibrations below 60 cm^-1 counted as 60): 538.2 J/(mol K)
Rotational constants (GHz): 0.554, 0.215, 0.183

### CS(=O)(=O)c1ccc2cnccc2c1, C10H9NO2S

Harmonic vibrations (cm^-1): 35, 71, 139, 169, 182, 214, 257, 296, 314, 348, 387, 454, 463, 489, 522, 533, 556, 611, 661, 665, 773, 790, 798, 818, 847, 876, 931, 951, 960, 975, 981, 989, 997, 1056, 1100, 1149, 1182, 1186, 1235, 1272, 1291, 1352, 1360, 1380, 1382, 1422, 1434, 1459, 1462, 1495, 1528, 1616, 1622, 1671, 3059, 3151, 3165, 3175, 3186, 3186, 3197, 3203, 3210
Zero-point energy: 109.0 kcal/mol
Entropy at 298.15 K (vibrations below 60 cm^-1 counted as 60): 443.8 J/(mol K)
Rotational constants (GHz): 1.737, 0.352, 0.313

### CNC(=O)[C@@H](N)[Si](C)(C)C, C6H16N2OSi

Harmonic vibrations (cm^-1): 34, 40, 59, 107, 148, 154, 159, 173, 178, 187, 205, 217, 228, 247, 275, 321, 340, 521, 567, 610, 643, 682, 690, 707, 710, 737, 772, 800, 865, 869, 877, 882, 906, 1081, 1104, 1134, 1159, 1194, 1264, 1285, 1287, 1293, 1296, 1328, 1453, 1456, 1460, 1464, 1467, 1474, 1480, 1494, 1519, 1569, 1667, 1721, 3010, 3024, 3027, 3029, 3040, 3106, 3107, 3110, 3111, 3114, 3116, 3127, 3154, 3502, 3589, 3617
Zero-point energy: 139.2 kcal/mol
Entropy at 298.15 K (vibrations below 60 cm^-1 counted as 60): 502.2 J/(mol K)
Rotational constants (GHz): 1.663, 0.763, 0.690

### C=CC[C@@](O)(C#N)OC(F)(F)F, C6H6F3NO2

Harmonic vibrations (cm^-1): 52, 62, 95, 99, 142, 169, 199, 251, 319, 362, 400, 426, 454, 476, 500, 550, 563, 611, 645, 658, 754, 812, 895, 940, 960, 969, 1032, 1044, 1069, 1157, 1202, 1236, 1251, 1294, 1315, 1320, 1336, 1428, 1459, 1484, 1688, 2304, 3074, 3132, 3145, 3182, 3243, 3727
Zero-point energy: 76.5 kcal/mol
Entropy at 298.15 K (vibrations below 60 cm^-1 counted as 60): 449.1 J/(mol K)
Rotational constants (GHz): 1.262, 0.769, 0.581

### CC(=O)COC(=N)Cc1ccc(F)cc1, C11H12FNO2

Harmonic vibrations (cm^-1): 21, 26, 43, 58, 78, 117, 138, 184, 245, 281, 300, 339, 380, 410, 421, 424, 462, 509, 539, 549, 624, 645, 680, 731, 791, 822, 833, 845, 862, 866, 877, 930, 953, 965, 979, 981, 1036, 1054, 1101, 1112, 1143, 1178, 1204, 1216, 1232, 1267, 1300, 1314, 1321, 1339, 1385, 1402, 1422, 1449, 1468, 1473, 1476, 1486, 1556, 1644, 1662, 1714, 1798, 3042, 3056, 3062, 3101, 3113, 3118, 3165, 3182, 3184, 3218, 3218, 3521
Zero-point energy: 133.9 kcal/mol
Entropy at 298.15 K (vibrations below 60 cm^-1 counted as 60): 504.9 J/(mol K)
Rotational constants (GHz): 1.595, 0.244, 0.229